Distorted molecules, calculated positions (bohr) and forces (hartree/bohr, ±0.00018). Atoms in the order of the SMILES, hydrogens last

C=CC/C=C\CO[C@@H](N)C=C

Energy above the relaxed shape: 0.2113 hartree

Positions:
C1 5.279 0.063 1.466
C2 5.580 1.136 -1.069
C3 3.800 0.366 -3.222
C4 2.995 -2.226 -2.809
C5 0.383 -3.006 -2.118
C6 -1.437 -1.190 -1.841
O7 -2.632 -1.715 0.776
C8 -4.812 0.171 1.639
N9 -6.100 -1.301 3.246
C10 -3.632 2.618 1.825
C11 -1.461 3.230 2.226
H12 6.856 0.717 2.858
H13 4.456 -1.672 1.555
H14 6.611 3.111 -1.105
H15 2.519 1.561 -3.511
H16 4.905 0.203 -5.020
H17 4.261 -3.812 -3.145
H18 0.195 -5.219 -2.357
H19 -3.116 -1.672 -3.071
H20 -1.301 0.612 -1.925
H21 -5.714 -0.017 -0.396
H22 -4.996 -1.334 4.996
H23 -6.379 -3.145 2.792
H24 -5.376 3.986 2.096
H25 0.065 1.939 2.262
H26 -1.023 5.138 2.895

Forces:
C1 0.0885 0.0847 -0.0755
C2 -0.0145 0.0232 0.0828
C3 0.1492 -0.0932 0.0136
C4 -0.1129 -0.0604 0.0245
C5 0.1767 -0.0510 -0.0570
C6 -0.1489 -0.1019 0.0491
O7 0.0190 0.0151 -0.0084
C8 0.0486 -0.0846 -0.1669
N9 0.0011 0.0076 0.1196
C10 -0.2369 0.0010 0.0258
C11 0.1621 0.0671 0.0428
H12 -0.0403 -0.0133 -0.0207
H13 -0.0272 -0.0440 0.0135
H14 -0.0178 -0.0452 -0.0064
H15 -0.1110 0.0993 -0.0187
H16 -0.0029 0.0106 0.0118
H17 0.0031 0.0083 0.0007
H18 -0.0110 0.0536 0.0146
H19 0.0134 0.0053 0.0013
H20 0.0375 0.1190 -0.0112
H21 -0.0032 0.0181 0.0387
H22 -0.0328 -0.0022 -0.0379
H23 0.0052 0.0129 -0.0132
H24 0.0414 -0.0124 -0.0079
H25 0.0126 -0.0133 -0.0020
H26 0.0009 -0.0042 -0.0129

O=C1NC(=O)[C@@H](c2ccc([N+](=O)[O-])cc2)[C@@H]1CO

Energy above the relaxed shape: 0.0867 hartree

Positions:
O1 -7.773 2.184 0.249
C2 -5.619 2.046 0.730
N3 -4.364 3.748 2.341
C4 -1.762 3.540 2.285
O5 -0.207 4.673 3.776
C6 -1.101 1.918 -0.119
C7 1.170 0.253 0.399
C8 2.867 -0.317 -1.760
C9 4.942 -1.804 -1.389
C10 5.177 -3.053 0.763
N11 7.227 -4.793 1.166
O12 8.715 -5.203 -0.725
O13 7.484 -6.038 2.956
C14 3.630 -2.768 2.874
C15 1.604 -1.108 2.485
C16 -3.562 0.753 -0.736
C17 -4.196 0.415 -3.459
O18 -4.191 2.685 -4.486
H19 -5.094 4.796 3.629
H20 -0.703 3.305 -1.416
H21 2.584 0.923 -3.374
H22 6.122 -1.986 -2.888
H23 3.989 -3.853 4.705
H24 0.317 -0.872 4.199
H25 -3.585 -1.269 0.141
H26 -2.591 -0.581 -4.389
H27 -5.912 -0.771 -3.667
H28 -5.909 3.389 -4.306

Forces:
O1 -0.0608 -0.0132 -0.0055
C2 0.0617 0.0490 -0.0071
N3 0.0397 -0.0358 -0.0155
C4 0.0567 0.0385 0.0365
O5 -0.0673 -0.0482 -0.0605
C6 0.0109 -0.0009 0.0771
C7 0.0174 -0.0107 -0.0927
C8 -0.0403 0.0485 0.0464
C9 -0.0395 0.0279 -0.0322
C10 0.0090 -0.0312 0.0865
N11 0.0588 -0.0106 -0.1232
O12 -0.0317 0.0275 0.0213
O13 -0.0110 -0.0287 0.0873
C14 -0.0036 -0.0037 -0.0026
C15 -0.0244 -0.0143 0.0925
C16 -0.0172 -0.0947 0.0342
C17 0.0244 -0.0674 0.0150
O18 -0.0458 0.0817 -0.0444
H19 -0.0282 0.0266 0.0330
H20 0.0154 0.0314 -0.0376
H21 0.0052 -0.0108 -0.0042
H22 0.0402 -0.0120 -0.0359
H23 -0.0074 0.0197 -0.0333
H24 0.0163 -0.0001 -0.0257
H25 0.0030 0.0270 -0.0115
H26 -0.0114 -0.0040 0.0088
H27 0.0060 0.0107 -0.0023
H28 0.0239 -0.0027 -0.0042